Conformers of CO[C@@H]1C[C@@H](/C=N/O)CN[C@@H]1N(C)C (calculated, isolated molecules, atoms numbered as in the SMILES, hydrogens last, from a machine-learned potential, ±0.4 kJ/mol):

conformer: shape | energy above the lowest (kJ/mol)
- 1: C1-O2-C3-C4 -75°; C4-C5-C6-N7 120°; C6-N7-O8-H23 -180°; N10-C11-N12-C13 69°; O2 on C3 axial; C6 on C5 equatorial; N12 on C11 equatorial | 0.0
- 2: C1-O2-C3-C4 -80°; C4-C5-C6-N7 3°; C6-N7-O8-H23 179°; N10-C11-N12-C13 -50°; O2 on C3 axial; C6 on C5 equatorial; N12 on C11 equatorial | 1.2
- 3: C1-O2-C3-C4 -80°; C4-C5-C6-N7 -105°; C6-N7-O8-H23 179°; N10-C11-N12-C13 55°; O2 on C3 equatorial; C6 on C5 axial; N12 on C11 axial | 8.1
- 4: C1-O2-C3-C4 -70°; C4-C5-C6-N7 -119°; C6-N7-O8-H23 180°; N10-C11-N12-C13 -50°; O2 on C3 axial; C6 on C5 equatorial; N12 on C11 equatorial | 11.6
- 5: C1-O2-C3-C4 -74°; C4-C5-C6-N7 4°; C6-N7-O8-H23 180°; N10-C11-N12-C13 179°; O2 on C3 axial; C6 on C5 equatorial; N12 on C11 equatorial | 12.0